## Reaction thermochemistry (computed, gas phase, 298.15 K, ±0.6 kcal/mol)

{"reaction": "O=C(NCO)OCBr + ammonia, N = NCOC(=O)NCO + hydrogen bromide, Br", "delta_h_kcal_per_mol": -2.4}
{"reaction": "O=C(NCO)OCBr + water, O = O=C(O)NCO + OCBr", "delta_h_kcal_per_mol": 0.5}
{"reaction": "O=C(NCO)OCBr + chlorine, ClCl = O=C(NC(O)Cl)OCBr + hydrogen chloride, Cl", "delta_h_kcal_per_mol": -28.6}
{"reaction": "O=C(NCO)OCBr + water, O = NCO + O=C(O)OCBr", "delta_h_kcal_per_mol": 9.3}
{"reaction": "CS(=O)N1CCN=N1 + chlorine, ClCl = CS(=O)N1CC(Cl)N=N1 + hydrogen chloride, Cl", "delta_h_kcal_per_mol": -27.2}
{"reaction": "CS(=O)N1CCN=N1 + chlorine, ClCl = O=S(CCl)N1CCN=N1 + hydrogen chloride, Cl", "delta_h_kcal_per_mol": -23.2}
{"reaction": "CC1CCC1CCO + chlorine, ClCl = CC1C(Cl)CC1CCO + hydrogen chloride, Cl", "delta_h_kcal_per_mol": -33.1}
{"reaction": "CC1CCC1CCO + hydrogen, [H][H] = CCC(CC)CCO", "delta_h_kcal_per_mol": -30.6}
{"reaction": "CC1CCC1CCO + hydrogen, [H][H] = CC(C)C(C)CCO", "delta_h_kcal_per_mol": -32.1}
{"reaction": "CC1CCC1CCO = CC1CCC1CC=O + hydrogen, [H][H]", "delta_h_kcal_per_mol": 16.3}
{"reaction": "N#CCC=NCC=O + methane, C = C=NCC=O + CCC#N", "delta_h_kcal_per_mol": 5.1}
{"reaction": "N#CCC=NCC=O + chlorine, ClCl = N#CCC=NC(Cl)C=O + hydrogen chloride, Cl", "delta_h_kcal_per_mol": -28.8}
{"reaction": "N#CCC=NCC=O + hydrogen, [H][H] = N#CCC=NCCO", "delta_h_kcal_per_mol": -20.3}
{"reaction": "N#CCC=NCC=O + hydroxylamine, NO = N#CCC=NCC=NO + water, O", "delta_h_kcal_per_mol": -13.8}
{"reaction": "CN(C)C=CC#N + methane, C = hydrogen cyanide, C#N + CC=CN(C)C", "delta_h_kcal_per_mol": 14.4}
{"reaction": "CN(C)C=CC#N + hydrogen chloride, Cl = CN(C)C(Cl)CC#N", "delta_h_kcal_per_mol": -9.8}
{"reaction": "CN(C)C=CC#N + bromine, BrBr = CN(C)C(Br)C(Br)C#N", "delta_h_kcal_per_mol": -17.3}
{"reaction": "CN(C)C=CC#N + water, O = CN(C)C(O)CC#N", "delta_h_kcal_per_mol": -5.1}
{"reaction": "C1=CC(C2CC2)C=CN1 + hydrogen, [H][H] = C1=CC(C2CC2)CCN1", "delta_h_kcal_per_mol": -22.7}
{"reaction": "C1=CC(C2CC2)C=CN1 + hydrogen bromide, Br = BrC1CNC=CC1C1CC1", "delta_h_kcal_per_mol": -11.7}
{"reaction": "C1=CC(C2CC2)C=CN1 + hydrogen chloride, Cl = ClC1CNC=CC1C1CC1", "delta_h_kcal_per_mol": -9.8}
{"reaction": "C1=CC(C2CC2)C=CN1 + water, O = OC1CNC=CC1C1CC1", "delta_h_kcal_per_mol": -6.1}
{"reaction": "OC#CCC1CCC1 + chlorine, ClCl = OC#CCC1CCC1Cl + hydrogen chloride, Cl", "delta_h_kcal_per_mol": -33.3}
{"reaction": "OC#CCC1CCC1 + hydrogen, [H][H] = CCC(C)CC#CO", "delta_h_kcal_per_mol": -35.4}
{"reaction": "OC#CCC1CCC1 + methane, C = hydroxyacetylene, C#CO + ethylcyclobutane, CCC1CCC1", "delta_h_kcal_per_mol": 5.5}
{"reaction": "OC#CCC1CCC1 + hydrogen, [H][H] = CCCCCC#CO", "delta_h_kcal_per_mol": -33.7}
{"reaction": "N#Cc1cscc1Br + chlorine, ClCl = N#Cc1c(Br)csc1Cl + hydrogen chloride, Cl", "delta_h_kcal_per_mol": -23.8}
{"reaction": "N#Cc1cscc1Br + methane, C = hydrogen cyanide, C#N + Cc1cscc1Br", "delta_h_kcal_per_mol": 5.5}
{"reaction": "N#Cc1cscc1Br + nitric acid, O[N+](=O)[O-] = N#Cc1csc([N+](=O)[O-])c1Br + water, O", "delta_h_kcal_per_mol": -20.2}
{"reaction": "N#Cc1cscc1Br + hydrogen chloride, Cl = N#Cc1cscc1Cl + hydrogen bromide, Br", "delta_h_kcal_per_mol": 1.5}
{"reaction": "CBC(=O)OC + chlorine, ClCl = CBC(=O)OCCl + hydrogen chloride, Cl", "delta_h_kcal_per_mol": -28.2}
{"reaction": "CBC(=O)OC + chlorine, ClCl = COC(=O)BCCl + hydrogen chloride, Cl", "delta_h_kcal_per_mol": -24.1}
{"reaction": "CBC(=O)OC + water, O = CBC(=O)O + methanol, CO", "delta_h_kcal_per_mol": 4.8}
{"reaction": "S=CCCl + chlorine, ClCl = S=CC(Cl)Cl + hydrogen chloride, Cl", "delta_h_kcal_per_mol": -25.9}
{"reaction": "S=CCCl + water, O = OCC=S + hydrogen chloride, Cl", "delta_h_kcal_per_mol": 1.7}
{"reaction": "S=CCCl + methane, C = CC=S + chloromethane, CCl", "delta_h_kcal_per_mol": 1.2}
{"reaction": "S=CCCl + methane, C = C=S + chloroethane, CCCl", "delta_h_kcal_per_mol": 5.0}